Computed geometry (gas phase, Å, at the energy minimum):

34
C9H15BBrF3O4S
H 0.323 1.722 -0.358
O -1.750 2.472 1.148
C -0.237 -0.305 -0.947
C -1.241 -1.376 -0.496
H -0.569 -0.874 -3.255
O 1.575 -1.660 0.149
C 2.914 -2.117 0.335
F -0.988 4.062 -0.213
C -2.696 0.348 0.610
H -0.910 -1.759 0.472
H 0.022 0.613 0.980
C -2.646 -0.820 -0.356
H 3.113 -0.989 2.150
H 2.849 -3.093 0.814
F -1.840 4.552 1.707
H -3.707 0.746 0.688
H 3.759 -0.185 0.714
O 4.986 -1.596 1.467
C -0.327 0.918 -0.010
Br -3.838 -2.233 0.269
C 3.668 -1.144 1.221
H -2.385 0.018 1.604
H 1.843 0.091 -2.464
C -1.917 3.715 0.690
H -3.047 -0.537 -1.326
H -1.239 -2.216 -1.191
F -3.103 3.888 0.092
C -1.748 1.435 0.138
B 1.267 -0.838 -0.883
S -0.619 0.315 -2.640
H -2.104 1.858 -0.802
H 4.947 -2.330 2.081
O 2.222 -0.460 -1.770
H 3.425 -2.222 -0.620

Structure: OCCOB(O)[C@@]1(S)C[C@@H](Br)C[C@@H](OC(F)(F)F)C1